## Effects of one substituent, computed (isolated molecules, 298.15 K, ±1.8 kJ/mol)

### Bond dissociation enthalpy

substituent: molecule; product; bond dissociation enthalpy (kJ/mol)
dimethylamino: CC(CCN)CN(C)C; CC([CH]N(C)C)CCN + [H]; 385.9
cyano: CC(CC#N)CCN; CC([CH]C#N)CCN + [H]; 391.5
tert-butyl: CC(CCN)CC(C)(C)C; CC([CH]C(C)(C)C)CCN + [H]; 406.2
chloro: CC(CCl)CCN; CC([CH]Cl)CCN + [H]; 410.2
isopropyl: CC(C)CC(C)CCN; CC(C)[CH]C(C)CCN + [H]; 410.8
methylsulfonyl: CC(CCN)CS(C)(=O)=O; CC([CH]S(C)(=O)=O)CCN + [H]; 414.3
benzyl: CC(CCN)CCc1ccccc1; CC([CH]Cc1ccccc1)CCN + [H]; 416.0
H: CC(C)CCN; [CH2]C(C)CCN + [H]; 425.5

methoxy: COc1cc2cccc(C=O)c2[nH]1; COc1cc2c[c]cc(C=O)c2[nH]1 + [H]; 473.9
hydroxy: O=Cc1cccc2cc(O)[nH]c12; O=Cc1c[c]cc2cc(O)[nH]c12 + [H]; 474.0
phenyl: O=Cc1cccc2cc(-c3ccccc3)[nH]c12; O=Cc1c[c]cc2cc(-c3ccccc3)[nH]c12 + [H]; 474.4
hydroxymethyl: O=Cc1cccc2cc(CO)[nH]c12; O=Cc1c[c]cc2cc(CO)[nH]c12 + [H]; 474.7
bromo: O=Cc1cccc2cc(Br)[nH]c12; O=Cc1c[c]cc2cc(Br)[nH]c12 + [H]; 475.0
mercapto: O=Cc1cccc2cc(S)[nH]c12; O=Cc1c[c]cc2cc(S)[nH]c12 + [H]; 475.0
acetyl: CC(=O)c1cc2cccc(C=O)c2[nH]1; CC(=O)c1cc2c[c]cc(C=O)c2[nH]1 + [H]; 475.3
nitro: O=Cc1cccc2cc([N+](=O)[O-])[nH]c12; O=Cc1c[c]cc2cc([N+](=O)[O-])[nH]c12 + [H]; 476.2

### Proton affinity

substituent: molecule; product; proton affinity (kJ/mol)
nitro: O=[N+]([O-])CSCBr; O=[N+]([O-])C[SH+]CBr; 738.7
trifluoromethyl: FC(F)(F)CSCBr; FC(F)(F)C[SH+]CBr; 755.8
bromo: BrCSCBr; BrC[SH+]CBr; 769.5
H: CSCBr; C[SH+]CBr; 795.1
chloromethyl: ClCCSCBr; ClCC[SH+]CBr; 799.7
vinyl: C=CCSCBr; C=CC[SH+]CBr; 807.6
methyl: CCSCBr; CC[SH+]CBr; 811.5
benzyl: BrCSCCc1ccccc1; BrC[SH+]CCc1ccccc1; 830.4